Geometry and vibrations, calculated (gas phase, Å, at the energy minimum):

O=C(Nc1nnc2c(n1)CCO2)[C@H]1CCC[C@H]1CO, C12H16N4O3:

35
O=C(Nc1nnc2c(n1)CCO2)[C@H]1CCC[C@H]1CO C12H16N4O3
O -1.1164 -0.4696 2.7488
C -0.8540 -0.4281 1.5578
N 0.2756 -1.1180 1.1458
C 0.9406 -1.2405 -0.0643
N 0.5333 -0.5787 -1.1275
N 1.2135 -0.7123 -2.2952
C 2.2477 -1.4981 -2.2550
C 2.6598 -2.1912 -1.1003
N 2.0144 -2.0822 0.0219
C 3.8523 -3.0219 -1.4506
C 4.2034 -2.4502 -2.8362
O 3.0284 -1.7470 -3.3215
C -1.6592 0.3655 0.5678
C -3.1469 0.4980 0.9460
C -3.5587 1.9375 0.5679
C -2.3384 2.5473 -0.1332
C -1.1221 1.8167 0.4421
C -0.6153 2.4118 1.7529
O -1.5586 2.4000 2.8088
H 0.7311 -1.6053 1.9034
H 3.5650 -4.0722 -1.5019
H 4.6614 -2.9212 -0.7325
H 5.0145 -1.7265 -2.7733
H 4.4476 -3.2083 -3.5717
H -1.5588 -0.0885 -0.4139
H -3.7322 -0.2475 0.4090
H -3.2887 0.3184 2.0084
H -3.7865 2.5009 1.4686
H -4.4393 1.9541 -0.0722
H -2.2679 3.6263 0.0044
H -2.3868 2.3525 -1.2062
H -0.2846 1.8335 -0.2589
H 0.3032 1.8982 2.0596
H -0.3584 3.4577 1.5828
H -1.6188 1.4888 3.1184

Frequencies (harmonic, cm-1): 15, 40, 63, 67, 111, 132, 147, 159, 167, 184, 199, 219, 243, 302, 371, 374, 381, 422, 446, 476, 559, 588, 615, 619, 644, 656, 685, 697, 709, 774, 786, 791, 802, 816, 846, 858, 877, 915, 937, 948, 959, 979, 1004, 1023, 1035, 1048, 1075, 1086, 1102, 1132, 1135, 1188, 1190, 1210, 1212, 1225, 1247, 1257, 1269, 1283, 1289, 1302, 1310, 1328, 1341, 1356, 1375, 1378, 1406, 1411, 1430, 1448, 1462, 1478, 1489, 1498, 1511, 1521, 1531, 1534, 1612, 1666, 1729, 2995, 3039, 3059, 3064, 3070, 3075, 3076, 3080, 3092, 3113, 3122, 3135, 3136, 3159, 3590, 3753
Zero-point energy: 180.5 kcal/mol
Entropy at 298.15 K (vibrations below 60 cm^-1 counted as 60): 543.3 J/(mol K)
Rotational constants (GHz): 0.959, 0.187, 0.173

O=C(Nc1nnc2c(n1)SCC2)[C@H]1O[C@H](O)[C@@H]1Cl, C9H9ClN4O3S:

27
O=C(Nc1nnc2c(n1)SCC2)[C@H]1O[C@H](O)[C@@H]1Cl C9H9ClN4O3S
O -0.3055 -2.3334 -0.5439
C 0.0521 -1.4081 -1.2313
N 0.0406 -0.0740 -0.9120
C -0.4368 0.5441 0.2337
N -0.5363 1.8652 0.1079
N -0.9539 2.5693 1.1696
C -1.2761 1.9103 2.2580
C -1.1713 0.5051 2.3151
N -0.7239 -0.2073 1.3075
S -1.6544 -0.1587 3.8477
C -2.4038 1.4385 4.3402
C -1.6967 2.5421 3.5469
C 0.5899 -1.6640 -2.6346
O 1.1516 -0.5073 -3.2823
C 2.5038 -1.0001 -3.0858
O 3.2972 -0.9077 -4.1830
C 1.9429 -2.3724 -2.6380
Cl 2.0862 -3.6125 -3.8888
H 0.3157 0.5556 -1.6533
H -2.2879 1.5516 5.4137
H -3.4636 1.3947 4.0989
H -2.3416 3.4028 3.3864
H -0.8059 2.8783 4.0811
H -0.1920 -2.1354 -3.2266
H 2.9939 -0.4519 -2.2822
H 2.9798 -1.5360 -4.8429
H 2.2960 -2.7889 -1.7021

Frequencies (harmonic, cm-1): 8, 24, 36, 52, 86, 129, 140, 167, 172, 212, 235, 236, 297, 331, 374, 413, 431, 450, 474, 499, 529, 557, 602, 630, 667, 692, 711, 731, 743, 778, 795, 824, 861, 879, 945, 958, 962, 985, 997, 1009, 1026, 1065, 1109, 1139, 1158, 1188, 1200, 1216, 1227, 1235, 1282, 1287, 1301, 1317, 1329, 1342, 1346, 1370, 1450, 1469, 1478, 1499, 1528, 1577, 1591, 1790, 3051, 3080, 3092, 3106, 3124, 3149, 3157, 3567, 3762
Zero-point energy: 120.4 kcal/mol
Entropy at 298.15 K (vibrations below 60 cm^-1 counted as 60): 537.8 J/(mol K)
Rotational constants (GHz): 1.053, 0.135, 0.123